Conformers (computed, isolated molecules, atoms numbered as in the SMILES, hydrogens last, ±0.004 eV)

Cc1ccc([C@@H]2O[C@@H]2[Si](C)(C)C)cc1

conformer: shape | relative energy (eV)
- 1: C4-C5-C6-O7 -24°; O7-C8-Si9-C10 -155° | 0.000
- 2: C4-C5-C6-O7 -24°; O7-C8-Si9-C10 87° | 0.000
- 3: C4-C5-C6-O7 174°; O7-C8-Si9-C10 -129° | 0.010

CC(=O)N[C@@]1(C#CO)CC[C@H](N(C)c2ccc(N)cc2)CO1

- 1: C1-C2-N4-C5 -172°; C2-N4-C5-C6 175°; C10-C11-N12-C13 169°; C11-N12-C14-C15 99°; C16-C17-N18-H38 36° | 0.000
- 2: C1-C2-N4-C5 -16°; C2-N4-C5-C6 64°; C10-C11-N12-C13 179°; C11-N12-C14-C15 67°; C16-C17-N18-H38 156°; N4 on C5 equatorial; C6 on C5 axial; N12 on C11 equatorial | 0.218
- 3: C1-C2-N4-C5 -17°; C2-N4-C5-C6 -54°; C10-C11-N12-C13 -49°; C11-N12-C14-C15 55°; C16-C17-N18-H38 29°; N4 on C5 equatorial; C6 on C5 axial; N12 on C11 equatorial | 0.277
- 4: C1-C2-N4-C5 2°; C2-N4-C5-C6 163°; C10-C11-N12-C13 -63°; C11-N12-C14-C15 -56°; C16-C17-N18-H38 157°; N4 on C5 equatorial; C6 on C5 axial; N12 on C11 equatorial | 0.305
- 5: C1-C2-N4-C5 173°; C2-N4-C5-C6 -56°; C10-C11-N12-C13 -51°; C11-N12-C14-C15 -122°; C16-C17-N18-H38 -154° | 0.336

FCCSCC(F)F

- 1: F1-C2-C3-S4 -68°; C2-C3-S4-C5 82°; C3-S4-C5-C6 83°; S4-C5-C6-F7 -69° | 0.000
- 2: F1-C2-C3-S4 -68°; C2-C3-S4-C5 75°; C3-S4-C5-C6 -103°; S4-C5-C6-F7 -65° | 0.026
- 3: F1-C2-C3-S4 -175°; C2-C3-S4-C5 -106°; C3-S4-C5-C6 76°; S4-C5-C6-F7 -70° | 0.034
- 4: F1-C2-C3-S4 -64°; C2-C3-S4-C5 -177°; C3-S4-C5-C6 82°; S4-C5-C6-F7 -69° | 0.060
- 5: F1-C2-C3-S4 -178°; C2-C3-S4-C5 82°; C3-S4-C5-C6 86°; S4-C5-C6-F7 -174° | 0.069

FC(F)(F)[C@@H]1C[C@@H]2CCC[C@@]23CCCC[C@@]3(CCn2ccnc2)C1

- 1: F1-C2-C5-C6 -59°; C15-C16-C17-C18 50°; C16-C17-C18-N19 178°; C17-C18-N19-C20 -79°; C2 on C5 equatorial; C8 on C7 equatorial; C10 on C11 axial; C12 on C11 equatorial; C15 on C16 axial; C17 on C16 equatorial; C10 on C11 equatorial; C7 on C11 axial; C17 on C16 axial; C24 on C16 equatorial | 0.000
- 2: F1-C2-C5-C6 -58°; C15-C16-C17-C18 43°; C16-C17-C18-N19 65°; C17-C18-N19-C20 60°; C2 on C5 equatorial; C8 on C7 equatorial; C10 on C11 axial; C12 on C11 equatorial; C15 on C16 axial; C17 on C16 equatorial; C10 on C11 equatorial; C7 on C11 axial; C17 on C16 axial; C24 on C16 equatorial | 0.017
- 3: F1-C2-C5-C6 -59°; C15-C16-C17-C18 74°; C16-C17-C18-N19 -64°; C17-C18-N19-C20 114°; C2 on C5 equatorial; C8 on C7 equatorial; C10 on C11 axial; C12 on C11 equatorial; C15 on C16 axial; C17 on C16 equatorial; C10 on C11 equatorial; C7 on C11 axial; C17 on C16 axial; C24 on C16 equatorial | 0.026
- 4: F1-C2-C5-C6 -58°; C15-C16-C17-C18 157°; C16-C17-C18-N19 177°; C17-C18-N19-C20 84°; C2 on C5 equatorial; C8 on C7 equatorial; C10 on C11 axial; C12 on C11 equatorial; C15 on C16 axial; C17 on C16 equatorial; C10 on C11 equatorial; C7 on C11 axial; C17 on C16 axial; C24 on C16 equatorial | 0.083
- 5: F1-C2-C5-C6 -178°; C15-C16-C17-C18 157°; C16-C17-C18-N19 -78°; C17-C18-N19-C20 131°; C2 on C5 equatorial; C8 on C7 equatorial; C10 on C11 axial; C12 on C11 equatorial; C15 on C16 axial; C17 on C16 equatorial; C10 on C11 equatorial; C7 on C11 axial; C17 on C16 axial; C24 on C16 equatorial | 0.144

FC(F)(F)[C@@H]1C[C@@H]2CCC[C@]23CCCC[C@@]3(CCn2ccnc2)C1

- 1: F1-C2-C5-C6 -179°; C15-C16-C17-C18 61°; C16-C17-C18-N19 -172°; C17-C18-N19-C20 -81° | 0.000
- 2: F1-C2-C5-C6 -60°; C15-C16-C17-C18 62°; C16-C17-C18-N19 -175°; C17-C18-N19-C20 74° | 0.004
- 3: F1-C2-C5-C6 -55°; C15-C16-C17-C18 62°; C16-C17-C18-N19 -99°; C17-C18-N19-C20 -63° | 0.053
- 4: F1-C2-C5-C6 178°; C15-C16-C17-C18 70°; C16-C17-C18-N19 -80°; C17-C18-N19-C20 114° | 0.082

FC(F)(F)[C@@H]1C[C@@H]2CCC[C@]23CCCC[C@]3(CCn2ccnc2)C1

- 1: F1-C2-C5-C6 -57°; C15-C16-C17-C18 -69°; C16-C17-C18-N19 177°; C17-C18-N19-C20 87°; C2 on C5 equatorial; C8 on C7 equatorial; C10 on C11 equatorial; C12 on C11 axial; C15 on C16 equatorial; C17 on C16 axial; C10 on C11 axial; C7 on C11 equatorial; C17 on C16 equatorial; C24 on C16 axial | 0.000
- 2: F1-C2-C5-C6 -176°; C15-C16-C17-C18 -79°; C16-C17-C18-N19 65°; C17-C18-N19-C20 -114°; C2 on C5 equatorial; C8 on C7 equatorial; C10 on C11 equatorial; C12 on C11 axial; C15 on C16 equatorial; C17 on C16 axial; C10 on C11 axial; C7 on C11 equatorial; C17 on C16 equatorial; C24 on C16 axial | 0.013
- 3: F1-C2-C5-C6 -180°; C15-C16-C17-C18 -74°; C16-C17-C18-N19 -91°; C17-C18-N19-C20 124°; C2 on C5 equatorial; C8 on C7 equatorial; C10 on C11 equatorial; C12 on C11 axial; C15 on C16 equatorial; C17 on C16 axial; C10 on C11 axial; C7 on C11 equatorial; C17 on C16 equatorial; C24 on C16 axial | 0.033
- 4: F1-C2-C5-C6 -58°; C15-C16-C17-C18 34°; C16-C17-C18-N19 170°; C17-C18-N19-C20 69°; C2 on C5 equatorial; C8 on C7 equatorial; C10 on C11 equatorial; C12 on C11 axial; C15 on C16 equatorial; C17 on C16 axial; C10 on C11 axial; C7 on C11 equatorial; C17 on C16 equatorial; C24 on C16 axial | 0.068